Conformers, calculated (gas phase, atoms numbered as in the SMILES, hydrogens last, from a machine-learned potential, ±0.1 kcal/mol)

COC/N=C\CF

conformer: shape | ΔE (kcal/mol)
1: C1-O2-C3-N4 -77°; O2-C3-N4-C5 -29°; N4-C5-C6-F7 -167° | 0.00
2: C1-O2-C3-N4 -179°; O2-C3-N4-C5 -1°; N4-C5-C6-F7 -179° | 0.20
3: C1-O2-C3-N4 66°; O2-C3-N4-C5 173°; N4-C5-C6-F7 -179° | 0.72
4: C1-O2-C3-N4 67°; O2-C3-N4-C5 159°; N4-C5-C6-F7 32° | 1.93

15
COC/N=C\CF conformer 1, 0.00 kcal/mol
C 1.799 -0.424 -0.334
O 1.042 0.316 0.605
C 0.179 -0.507 1.354
N -1.030 -0.948 0.691
C -1.567 -0.233 -0.208
C -1.143 1.108 -0.755
F -2.209 1.606 -1.491
H 1.157 -0.920 -1.067
H 2.451 0.279 -0.844
H 2.406 -1.180 0.169
H -0.114 0.062 2.237
H 0.715 -1.402 1.677
H -2.489 -0.602 -0.653
H -0.913 1.817 0.037
H -0.285 1.029 -1.419

15
COC/N=C\CF conformer 2, 0.20 kcal/mol
C 0.550 2.013 -0.773
O 0.246 0.706 -0.336
C -0.636 0.731 0.767
N -0.973 -0.553 1.285
C -0.552 -1.644 0.797
C 0.352 -1.924 -0.380
F 0.466 -3.305 -0.485
H 1.229 1.923 -1.615
H -0.353 2.541 -1.093
H 1.033 2.590 0.020
H -0.189 1.308 1.585
H -1.572 1.226 0.483
H -0.886 -2.555 1.290
H -0.062 -1.546 -1.310
H 1.347 -1.512 -0.236

15
COC/N=C\CF conformer 3, 0.72 kcal/mol
C -1.528 1.238 -1.728
O -1.291 -0.140 -1.517
C -0.231 -0.364 -0.643
N -0.542 0.098 0.696
C 0.285 -0.170 1.619
C 1.572 -0.926 1.455
F 2.199 -1.034 2.680
H -1.765 1.742 -0.791
H -2.370 1.313 -2.409
H -0.653 1.714 -2.181
H -0.057 -1.441 -0.655
H 0.673 0.151 -1.002
H 0.069 0.164 2.631
H 2.248 -0.412 0.769
H 1.390 -1.933 1.075

15
COC/N=C\CF conformer 4, 1.93 kcal/mol
C -2.620 0.353 -0.248
O -1.543 0.316 -1.162
C -0.305 0.446 -0.529
N -0.039 -0.725 0.289
C 1.140 -1.028 0.636
C 2.429 -0.310 0.332
F 2.255 1.056 0.224
H -2.560 -0.471 0.463
H -3.533 0.270 -0.830
H -2.626 1.300 0.301
H 0.428 0.567 -1.325
H -0.289 1.333 0.113
H 1.266 -1.941 1.216
H 2.851 -0.674 -0.608
H 3.147 -0.493 1.131

O=[N+]([O-])/C=C/OCF

1: O1-N2-C4-C5 -179°; C4-C5-O6-C7 -9°; C5-O6-C7-F8 71° | 0.00
2: O1-N2-C4-C5 -179°; C4-C5-O6-C7 -174°; C5-O6-C7-F8 73° | 0.36
3: O1-N2-C4-C5 -180°; C4-C5-O6-C7 0°; C5-O6-C7-F8 -179° | 2.30
4: O1-N2-C4-C5 179°; C4-C5-O6-C7 179°; C5-O6-C7-F8 -179° | 3.92

12
O=[N+]([O-])/C=C/OCF conformer 1, 0.00 kcal/mol
O 1.610 -2.434 1.005
N 0.956 -2.027 0.054
O 0.701 -2.676 -0.951
C 0.463 -0.673 0.167
C -0.266 -0.178 -0.835
O -0.835 1.043 -0.880
C -0.812 1.796 0.290
F 0.459 2.226 0.558
H 0.770 -0.178 1.070
H -0.457 -0.760 -1.723
H -1.150 1.199 1.137
H -1.439 2.662 0.108

12
O=[N+]([O-])/C=C/OCF conformer 2, 0.36 kcal/mol
O -1.456 2.283 2.258
N -0.563 1.606 1.763
O 0.581 1.530 2.194
C -0.921 0.856 0.586
C 0.000 0.091 0.005
O -0.296 -0.599 -1.116
C 0.708 -1.458 -1.553
F 0.778 -2.547 -0.731
H -1.939 0.982 0.266
H 1.001 0.008 0.408
H 1.681 -0.966 -1.534
H 0.426 -1.785 -2.547

12
O=[N+]([O-])/C=C/OCF conformer 3, 2.30 kcal/mol
O -0.259 -2.760 -1.395
N 0.521 -1.834 -1.209
O 1.661 -1.777 -1.647
C 0.018 -0.745 -0.405
C 0.821 0.298 -0.167
O 0.514 1.383 0.549
C -0.785 1.420 1.088
F -0.881 2.595 1.739
H -0.992 -0.899 -0.073
H 1.824 0.324 -0.563
H -1.523 1.391 0.285
H -0.919 0.603 1.798

12
O=[N+]([O-])/C=C/OCF conformer 4, 3.92 kcal/mol
O -0.736 -3.318 -0.985
N -0.346 -2.426 -0.243
O 0.077 -2.596 0.895
C -0.405 -1.090 -0.778
C -0.005 -0.074 -0.013
O -0.045 1.186 -0.468
C 0.398 2.147 0.466
F 0.275 3.340 -0.145
H -0.783 -1.023 -1.782
H 0.359 -0.256 0.991
H 1.447 1.978 0.711
H -0.237 2.132 1.351

FCCc1cccc(C(F)(F)F)c1

1: F1-C2-C3-C4 -65°; C2-C3-C4-C5 82°; C7-C8-C9-F10 -29° | 0.00
2: F1-C2-C3-C4 -180°; C2-C3-C4-C5 88°; C7-C8-C9-F10 92° | 0.01
3: F1-C2-C3-C4 64°; C2-C3-C4-C5 97°; C7-C8-C9-F10 153° | 0.25

O=C(Cc1ccc(F)cc1)B(O)O

1: O1-C2-C3-C4 100°; C2-C3-C4-C5 101°; O1-C2-B11-O12 -4°; C2-B11-O12-H20 0°; C2-B11-O13-H21 -179°; hydrogen bond O12-H···O1 2.29 Å | 0.00
2: O1-C2-C3-C4 127°; C2-C3-C4-C5 120°; O1-C2-B11-O12 8°; C2-B11-O12-H20 -2°; C2-B11-O13-H21 8°; hydrogen bond O12-H···O1 2.25 Å | 2.18

O=[N+]([O-])c1coc(CO)n1

1: O1-N2-C4-C5 0°; O6-C7-C8-O9 -173°; C7-C8-O9-H14 -16°; hydrogen bond O9-H···N10 2.22 Å | 0.00
2: O1-N2-C4-C5 -179°; O6-C7-C8-O9 -52°; C7-C8-O9-H14 69° | 1.04
3: O1-N2-C4-C5 180°; O6-C7-C8-O9 -60°; C7-C8-O9-H14 172° | 1.76

14
O=[N+]([O-])c1coc(CO)n1 conformer 1, 0.00 kcal/mol
O -1.217 0.158 -3.345
N -0.812 0.835 -2.407
O -0.692 2.045 -2.392
C -0.448 0.104 -1.220
C -0.522 -1.233 -1.057
O -0.085 -1.492 0.205
C 0.225 -0.277 0.719
C 0.775 -0.198 2.100
O 0.894 1.135 2.517
N 0.030 0.713 -0.084
H -0.836 -2.052 -1.673
H 0.111 -0.730 2.782
H 1.743 -0.706 2.117
H 0.834 1.699 1.738

14
O=[N+]([O-])c1coc(CO)n1 conformer 2, 1.04 kcal/mol
O -2.407 -0.984 -2.296
N -1.511 -0.168 -2.393
O -1.245 0.500 -3.386
C -0.670 0.058 -1.245
C 0.354 0.935 -1.178
O 0.865 0.831 0.075
C 0.107 -0.125 0.685
C 0.435 -0.442 2.104
O 1.802 -0.739 2.284
N -0.823 -0.619 -0.060
H 0.799 1.627 -1.864
H 0.117 0.388 2.741
H -0.133 -1.324 2.380
H 2.310 0.064 2.152

14
O=[N+]([O-])c1coc(CO)n1 conformer 3, 1.76 kcal/mol
O -1.055 -2.300 -2.365
N -1.183 -1.091 -2.369
O -1.703 -0.421 -3.255
C -0.686 -0.352 -1.237
C -0.739 0.989 -1.081
O -0.168 1.260 0.117
C 0.205 0.047 0.608
C 0.856 0.008 1.941
O 2.044 0.773 1.868
N -0.082 -0.950 -0.161
H -1.109 1.802 -1.673
H 0.168 0.416 2.685
H 1.049 -1.040 2.169
H 2.402 0.860 2.753

CC(=O)Nc1ccc2cn[nH]c2c1

1: C1-C2-N4-C5 -176°; C2-N4-C5-C6 177° | 0.00
2: C1-C2-N4-C5 178°; C2-N4-C5-C6 3° | 1.87
3: C1-C2-N4-C5 0°; C2-N4-C5-C6 -136° | 3.43
4: C1-C2-N4-C5 -3°; C2-N4-C5-C6 55° | 3.59